Conformers of CO[C@@H]1CC[C@@H](CCO)C1=O, calculated (gas phase, atoms numbered as in the SMILES, hydrogens last, ±0.1 kcal/mol)

{"conformer": "1", "shape": "C1-O2-C3-C4 -174°; C5-C6-C7-C8 53°; C6-C7-C8-O9 55°; C7-C8-O9-H25 55°", "delta_e_kcal_per_mol": 0.00}
{"conformer": "2", "shape": "C1-O2-C3-C4 -173°; C5-C6-C7-C8 -172°; C6-C7-C8-O9 -78°; C7-C8-O9-H25 63°; hydrogen bond O9-H···O11 1.92 Å", "delta_e_kcal_per_mol": 0.68}
{"conformer": "3", "shape": "C1-O2-C3-C4 -74°; C5-C6-C7-C8 50°; C6-C7-C8-O9 47°; C7-C8-O9-H25 56°", "delta_e_kcal_per_mol": 1.10}
{"conformer": "4", "shape": "C1-O2-C3-C4 -163°; C5-C6-C7-C8 -67°; C6-C7-C8-O9 -58°; C7-C8-O9-H25 -64°", "delta_e_kcal_per_mol": 1.21}
{"conformer": "5", "shape": "C1-O2-C3-C4 -165°; C5-C6-C7-C8 45°; C6-C7-C8-O9 51°; C7-C8-O9-H25 177°", "delta_e_kcal_per_mol": 1.56}